# Calculated reaction thermochemistry (gas phase, 298.15 K, from a machine-learned potential, ±0.7 kcal/mol)

reaction	heat of reaction (kcal/mol)	Gibbs energy of reaction (kcal/mol)
CC(C)COc1ccccc1 + C -> CC(C)C + COc1ccccc1	5.9	4.5
CC(C)COc1ccccc1 + ClCl -> CC(C)(Cl)COc1ccccc1 + Cl	-33.0	-31.9
CC(C)COc1ccccc1 + ClCl -> CC(C)C(Cl)Oc1ccccc1 + Cl	-32.5	-31.5
CC(C)COc1ccccc1 + ClCl -> CC(C)COc1cccc(Cl)c1 + Cl	-29.7	-29.1
CC(C)COc1ccccc1 + O[N+](=O)[O-] -> CC(C)COc1cccc([N+](=O)[O-])c1 + O	-31.2	-29.7
CC(C)COc1ccccc1 + ClCl -> CC(C)COc1ccc(Cl)cc1 + Cl	-29.1	-28.5
CC(C)COc1ccccc1 + O[N+](=O)[O-] -> CC(C)COc1ccc([N+](=O)[O-])cc1 + O	-31.9	-30.3